# Calculated bonds broken and formed (gas phase, 298.15 K, bond dissociation enthalpies in kJ/mol, machine-learned potential, ±2 kJ/mol)

C=Cc1cc(S)[nH]n1 + OO (hydrogen peroxide) -> C=CO (vinyl alcohol) + Oc1cc(S)[nH]n1: ΔH -229.5 kJ/mol
  broken: C-C in C=Cc1cc(S)[nH]n1 510.2, O-O in OO (hydrogen peroxide) 209.5
  formed: C-O in C=CO (vinyl alcohol) 458.8, C-O in Oc1cc(S)[nH]n1 490.4